## Effects of one substituent (computed, gas phase, 298.15 K, from a machine-learned potential, ±0.02 eV)

### Deprotonation enthalpy

{"substituent": "carbamoyl", "molecule": "NC(=O)COCCO", "product": "NC(=O)[CH-]OCCO", "deprotonation_enthalpy_ev": 15.801}
{"substituent": "acetyl", "molecule": "CC(=O)COCCO", "product": "CC(=O)[CH-]OCCO", "deprotonation_enthalpy_ev": 15.264}
{"substituent": "carboxy", "molecule": "O=C(O)COCCO", "product": "O=C(O)[CH-]OCCO", "deprotonation_enthalpy_ev": 15.763}
{"substituent": "methoxycarbonyl", "molecule": "COC(=O)COCCO", "product": "COC(=O)[CH-]OCCO", "deprotonation_enthalpy_ev": 15.636}
{"substituent": "nitro", "molecule": "O=[N+]([O-])COCCO", "product": "O=[N+]([O-])[CH-]OCCO", "deprotonation_enthalpy_ev": 15.009}

{"substituent": "H", "molecule": "CC#CCC(N)O", "product": "CC#CCC(N)[O-]", "deprotonation_enthalpy_ev": 16.030}
{"substituent": "cyclobutyl", "molecule": "CC#CCC(N)(O)C1CCC1", "product": "CC#CCC(N)([O-])C1CCC1", "deprotonation_enthalpy_ev": 15.911}
{"substituent": "methoxy", "molecule": "CC#CCC(N)(O)OC", "product": "CC#CCC(N)([O-])OC", "deprotonation_enthalpy_ev": 15.519}
{"substituent": "cyclopropyl", "molecule": "CC#CCC(N)(O)C1CC1", "product": "CC#CCC(N)([O-])C1CC1", "deprotonation_enthalpy_ev": 15.816}
{"substituent": "4-chlorophenyl", "molecule": "CC#CCC(N)(O)c1ccc(Cl)cc1", "product": "CC#CCC(N)([O-])c1ccc(Cl)cc1", "deprotonation_enthalpy_ev": 15.540}

### Proton affinity

{"substituent": "vinyl", "molecule": "C=CCNCC(C)C", "product": "C=CC[NH2+]CC(C)C", "proton_affinity_ev": 9.927}
{"substituent": "hydroxymethyl", "molecule": "CC(C)CNCCO", "product": "CC(C)C[NH2+]CCO", "proton_affinity_ev": 10.029}
{"substituent": "acetoxy", "molecule": "CC(=O)OCNCC(C)C", "product": "CC(=O)OC[NH2+]CC(C)C", "proton_affinity_ev": 9.677}
{"substituent": "formyl", "molecule": "CC(C)CNCC=O", "product": "CC(C)C[NH2+]CC=O", "proton_affinity_ev": 9.744}
{"substituent": "hydroxy", "molecule": "CC(C)CNCO", "product": "CC(C)C[NH2+]CO", "proton_affinity_ev": 9.664}